Calculated enthalpies of isomers of C7H13N3O2 (isolated molecules, 298.15 K, ±0.2 kcal/mol):

isomer: ΔH relative to the lowest isomer listed (kcal/mol)
- CC(=O)[C@@H]1C[C@](NN)(C(N)=O)C1: 0.0
- CC(=O)[C@@H]1C[C@@](NN)(C(N)=O)C1: 0.8